**Calculated bonds broken and formed (isolated molecules, 298.15 K, bond dissociation enthalpies in kcal/mol, ±0.5 kcal/mol)**

NCC1CCCCCC1 + water (O) → NCO + C1CCCCCC1: ΔH 8.5 kcal/mol
  broken: C-C in NCC1CCCCCC1 78.2, O-H in water (O) 118.6
  formed: C-O in NCO 92.4, C-H in C1CCCCCC1 95.9

NCC1CCCN1 + water (O) → NCO + pyrrolidine (C1CCNC1): ΔH 11.4 kcal/mol
  broken: C-C in NCC1CCCN1 75.7, O-H in water (O) 118.6
  formed: C-O in NCO 92.4, C-H in pyrrolidine (C1CCNC1) 90.5

NCC1CCNC1F + hydrogen chloride (Cl) → NCC1CCNC1Cl + hydrogen fluoride (F): ΔH -2.3 kcal/mol
  broken: C-F in NCC1CCNC1F 114.6, Cl-H in hydrogen chloride (Cl) 103.0
  formed: C-Cl in NCC1CCNC1Cl 83.6, F-H in hydrogen fluoride (F) 136.3